Calculated bonds broken and formed (gas phase, 298.15 K, bond dissociation enthalpies in kJ/mol, from a machine-learned potential, ±2 kJ/mol)

CCCC(O)CC(C)=O + S → CCS + CC(=O)CC(C)O; broken C-C in CCCC(O)CC(C)=O 376, S-H in S 380; formed C-S in CCS 311, C-H in CC(=O)CC(C)O 430; ΔH 756 - 741 = 15 kJ/mol

CCCC(O)CC=[N+]=[N-] + Br → CBr + CCC(O)CC=[N+]=[N-]; broken C-C in CCCC(O)CC=[N+]=[N-] 374, Br-H in Br 365; formed C-Br in CBr 294, C-H in CCC(O)CC=[N+]=[N-] 425; ΔH 739 - 719 = 20 kJ/mol